**Conformers, calculated (gas phase, atoms numbered as in the SMILES, hydrogens last, ±0.1 kcal/mol)**

**CP(C)C[C@H](N=O)c1ccco1**

conformer: shape | ΔE (kcal/mol)
1: C1-P2-C4-C5 -85°; P2-C4-C5-N6 -171°; C4-C5-N6-O7 -2°; C4-C5-C8-C9 -126° | 0.00
2: C1-P2-C4-C5 174°; P2-C4-C5-N6 -180°; C4-C5-N6-O7 112°; C4-C5-C8-C9 -143° | 0.96
3: C1-P2-C4-C5 38°; P2-C4-C5-N6 -173°; C4-C5-N6-O7 105°; C4-C5-C8-C9 -139° | 1.15
4: C1-P2-C4-C5 -80°; P2-C4-C5-N6 -166°; C4-C5-N6-O7 -6°; C4-C5-C8-C9 64° | 1.32
5: C1-P2-C4-C5 36°; P2-C4-C5-N6 -172°; C4-C5-N6-O7 -6°; C4-C5-C8-C9 -134° | 1.67

**COc1ccc(/C=C(/SC)C2CC2)cc1**

1: C1-O2-C3-C4 0°; C5-C6-C7-C8 -33°; C7-C8-S9-C10 108°; C7-C8-C11-C12 111° | 0.00
2: C1-O2-C3-C4 -180°; C5-C6-C7-C8 -32°; C7-C8-S9-C10 -140°; C7-C8-C11-C12 -53° | 0.45
3: C1-O2-C3-C4 1°; C5-C6-C7-C8 -32°; C7-C8-S9-C10 -141°; C7-C8-C11-C12 -53° | 0.52

**COc1ccc(/C=C(\SC)C2CC2)cc1**

1: C1-O2-C3-C4 -179°; C5-C6-C7-C8 -32°; C7-C8-S9-C10 -54°; C7-C8-C11-C12 -151° | 0.00
2: C1-O2-C3-C4 0°; C5-C6-C7-C8 -34°; C7-C8-S9-C10 -156°; C7-C8-C11-C12 -34° | 0.11
3: C1-O2-C3-C4 179°; C5-C6-C7-C8 32°; C7-C8-S9-C10 153°; C7-C8-C11-C12 -94° | 0.40
4: C1-O2-C3-C4 1°; C5-C6-C7-C8 148°; C7-C8-S9-C10 -48°; C7-C8-C11-C12 24° | 1.97
5: C1-O2-C3-C4 0°; C5-C6-C7-C8 36°; C7-C8-S9-C10 50°; C7-C8-C11-C12 -91° | 1.98

**O=C(NCCl)OCc1ccccc1**

1: O1-C2-N3-C4 16°; C2-N3-C4-Cl5 84°; O1-C2-O6-C7 -3°; C2-O6-C7-C8 -88°; O6-C7-C8-C9 -91° | 0.00
2: O1-C2-N3-C4 -15°; C2-N3-C4-Cl5 -83°; O1-C2-O6-C7 5°; C2-O6-C7-C8 87°; O6-C7-C8-C9 84° | 0.00
3: O1-C2-N3-C4 166°; C2-N3-C4-Cl5 -77°; O1-C2-O6-C7 3°; C2-O6-C7-C8 89°; O6-C7-C8-C9 -90° | 1.03
4: O1-C2-N3-C4 168°; C2-N3-C4-Cl5 -78°; O1-C2-O6-C7 4°; C2-O6-C7-C8 89°; O6-C7-C8-C9 -93° | 1.04
5: O1-C2-N3-C4 163°; C2-N3-C4-Cl5 -75°; O1-C2-O6-C7 -7°; C2-O6-C7-C8 -83°; O6-C7-C8-C9 100° | 1.09

**O=C[C@]1(C(F)F)CCCO1**

1: O1-C2-C3-C4 76°; C2-C3-C4-F5 174° | 0.00
2: O1-C2-C3-C4 1°; C2-C3-C4-F5 -69° | 0.10

**O=C(Nc1ncon1)c1cccnc1**

1: O1-C2-N3-C4 -1°; C2-N3-C4-N5 175°; O1-C2-C9-C10 -19° | 0.00
2: O1-C2-N3-C4 0°; C2-N3-C4-N5 -174°; O1-C2-C9-C10 -154° | 0.83
3: O1-C2-N3-C4 0°; C2-N3-C4-N5 -44°; O1-C2-C9-C10 -19° | 1.10
4: O1-C2-N3-C4 -150°; C2-N3-C4-N5 175°; O1-C2-C9-C10 35° | 1.22
5: O1-C2-N3-C4 148°; C2-N3-C4-N5 -165°; O1-C2-C9-C10 139° | 1.52